## Reaction enthalpies from bond strengths, calculated (gas phase, 298.15 K, bond dissociation enthalpies in kJ/mol, ±1.8 kJ/mol)

NC(=O)C=O + hydrogen sulfide, S -> NS + glyoxal, O=CC=O: ΔH 155 kJ/mol
  broken: N-C in NC(=O)C=O 421, S-H in hydrogen sulfide, S 380
  formed: N-S in NS 279, C-H in glyoxal, O=CC=O 367